# Computed geometry and vibrations (gas phase, Å, at the energy minimum)

## C[C@@H](CNO)c1ccccc1CCc1cnc2ccccc2c1, C20H22N2O

45
C[C@@H](CNO)c1ccccc1CCc1cnc2ccccc2c1
H -3.234 0.621 -0.745
H -1.135 -5.347 0.952
H -0.323 2.584 1.824
H 3.034 0.322 1.222
C 0.329 -3.173 -1.193
H -0.474 1.500 -3.042
C -0.428 -0.892 -1.818
C -1.921 -3.432 0.456
N -1.341 1.108 2.951
H -0.551 0.332 0.660
H 1.152 -1.415 1.186
H -1.159 2.303 -0.176
C -0.997 -4.443 0.376
O -2.437 1.265 2.028
C 2.696 0.969 0.426
C 1.328 1.217 0.280
C 3.639 1.520 -0.432
C 3.225 2.344 -1.470
H 0.015 -1.109 2.505
N -2.685 -1.260 -0.179
C 1.870 2.602 -1.627
C -1.745 -2.246 -0.294
H 0.857 -5.119 -0.507
C -1.139 1.503 -2.178
H 0.462 -0.741 -2.418
C -2.483 -0.156 -0.858
H 1.540 3.249 -2.431
C -1.352 0.109 -1.674
H 1.199 -3.063 -1.828
C 0.138 -4.313 -0.456
H 3.944 2.783 -2.147
C 0.910 2.056 -0.771
H -2.091 1.933 -2.491
C 0.332 0.596 1.239
C 0.824 -0.678 1.918
H -2.797 -3.509 1.083
H 0.621 1.732 3.056
C -0.606 -2.113 -1.126
C -0.142 1.607 2.284
H -2.714 0.358 1.861
H 1.651 -0.476 2.600
C -0.535 2.388 -1.065
H -0.585 3.428 -1.391
H -1.583 1.751 3.697
H 4.689 1.305 -0.289

Harmonic vibrations (cm^-1): 22, 36, 56, 68, 77, 96, 108, 119, 152, 159, 196, 224, 251, 267, 284, 299, 314, 343, 371, 410, 419, 428, 444, 464, 474, 484, 488, 511, 532, 546, 555, 589, 617, 631, 668, 708, 736, 763, 767, 772, 780, 800, 811, 849, 876, 880, 887, 903, 912, 936, 941, 960, 964, 969, 979, 998, 1001, 1001, 1007, 1031, 1037, 1057, 1066, 1088, 1099, 1138, 1145, 1155, 1167, 1173, 1179, 1195, 1207, 1227, 1233, 1244, 1260, 1274, 1298, 1304, 1323, 1329, 1354, 1361, 1369, 1379, 1382, 1402, 1406, 1412, 1423, 1456, 1480, 1485, 1492, 1494, 1500, 1503, 1506, 1517, 1529, 1537, 1614, 1622, 1651, 1652, 1669, 3009, 3034, 3039, 3049, 3063, 3090, 3100, 3107, 3120, 3129, 3140, 3158, 3167, 3175, 3183, 3188, 3198, 3201, 3208, 3210, 3496, 3781
Zero-point energy: 1000 kJ/mol
Entropy at 298.15 K (vibrations below 60 cm^-1 counted as 60): 600.7 J/(mol K)
Rotational constants (GHz): 0.363, 0.224, 0.202

## C[C@@H](CNO)c1nc(F)c(C(=O)O)o1, C7H9FN2O4

23
C[C@@H](CNO)c1nc(F)c(C(=O)O)o1
F 0.233 1.554 3.230
N -1.209 1.447 -2.053
H 2.140 -0.730 -2.703
H 1.362 1.337 -1.538
H -1.666 2.143 -0.349
O -0.900 -1.030 4.078
C 0.569 0.383 0.122
C 1.857 -0.768 -1.653
O 0.053 -0.739 0.647
C 0.896 0.375 -1.329
H 1.389 -1.732 -1.455
C 0.245 0.837 2.135
O -1.926 1.340 -0.809
H -0.913 -0.651 -1.916
O -1.025 -2.590 2.457
C -0.371 0.264 -2.177
C -0.738 -1.480 2.819
N 0.716 1.360 0.972
C -0.172 -0.446 1.967
H -0.076 0.204 -3.226
H -1.946 1.383 -2.746
H 2.761 -0.698 -1.051
H -1.279 -1.764 4.577

Harmonic vibrations (cm^-1): 34, 49, 72, 88, 114, 136, 188, 195, 223, 238, 292, 333, 369, 382, 405, 424, 454, 542, 560, 623, 654, 687, 692, 772, 783, 794, 866, 896, 954, 994, 1040, 1078, 1093, 1115, 1132, 1160, 1180, 1264, 1270, 1313, 1345, 1360, 1365, 1374, 1412, 1424, 1477, 1481, 1500, 1507, 1511, 1604, 1675, 1813, 3014, 3047, 3082, 3096, 3130, 3131, 3496, 3779, 3819
Zero-point energy: 454 kJ/mol
Entropy at 298.15 K (vibrations below 60 cm^-1 counted as 60): 487.0 J/(mol K)
Rotational constants (GHz): 1.068, 0.444, 0.414

## C[C@@H](CNO)n1cnc(NO)n1, C5H11N5O2

23
C[C@@H](CNO)n1cnc(NO)n1
H 1.866 2.069 -0.771
H -1.855 1.840 -0.006
H 2.243 1.034 -2.153
H 0.956 -1.537 -1.167
H 2.436 0.419 -0.503
C 0.396 0.539 -1.172
N -1.466 0.923 1.894
O 0.992 -0.704 3.819
H 0.677 -0.854 -2.777
C 1.826 1.049 -1.147
C -1.259 1.194 0.616
C 0.315 -0.873 -1.749
N -0.180 0.550 0.162
H -2.333 -1.065 -3.031
H -1.330 -1.493 -0.773
N -1.009 -1.467 -1.737
N -0.360 -0.548 3.415
H 1.121 -1.654 3.778
H -0.238 1.198 -1.764
N 0.358 -0.208 1.158
O -1.907 -0.527 -2.362
C -0.452 0.066 2.165
H -0.799 0.046 4.105

Harmonic vibrations (cm^-1): 28, 45, 86, 101, 135, 166, 218, 233, 252, 278, 297, 338, 382, 436, 461, 522, 579, 629, 664, 710, 792, 855, 866, 895, 905, 929, 1011, 1029, 1059, 1062, 1072, 1131, 1141, 1181, 1222, 1275, 1310, 1326, 1339, 1365, 1376, 1400, 1408, 1418, 1462, 1470, 1496, 1500, 1504, 1518, 1531, 1604, 3049, 3060, 3097, 3118, 3131, 3140, 3267, 3468, 3550, 3833, 3842
Zero-point energy: 494 kJ/mol
Entropy at 298.15 K (vibrations below 60 cm^-1 counted as 60): 460.6 J/(mol K)
Rotational constants (GHz): 1.555, 0.569, 0.523